Computed proton affinities (gas phase, 298.15 K, machine-learned potential, ±2 kJ/mol):

NCc1ccc(N)cn1:

| ion formed | atom | proton affinity (kJ/mol) |
| --- | --- | --- |
| NCc1ccc(N)c[nH+]1 | N | 1000.9 |
| Nc1ccc(C[NH3+])nc1 | N | 973.2 |
| NCc1ccc([NH3+])cn1 | N | 872.6 |

CC(=O)c1c[nH]c2cc(C(=O)O)ccc12:

| ion formed | atom | proton affinity (kJ/mol) |
| --- | --- | --- |
| CC(=[OH+])c1c[nH]c2cc(C(=O)O)ccc12 | O | 903.9 |
| CC(=O)c1c[nH]c2cc(C(O)=[OH+])ccc12 | O | 856.4 |

COCC(S)C(=O)NCS:

| ion formed | atom | proton affinity (kJ/mol) |
| --- | --- | --- |
| COCC(S)C(=[OH+])NCS | O | 916.6 |
| COCC([SH2+])C(=O)NCS | S | 814.0 |

CP(C)c1ccccc1CN:

| ion formed | atom | proton affinity (kJ/mol) |
| --- | --- | --- |
| C[PH+](C)c1ccccc1CN | P | 999.2 |
| CP(C)c1ccccc1C[NH3+] | N | 966.1 |

O=[N+]([O-])c1ccc(C(CO)OP(=O)(O)O)cc1:

| ion formed | atom | proton affinity (kJ/mol) |
| --- | --- | --- |
| O=[N+]([O-])c1ccc(C(CO)OP(O)(O)=[OH+])cc1 | O | 872.1 |
| O=[N+]([O-])c1ccc(C(CO)[OH+]P(=O)(O)O)cc1 | O | 754.1 |

SC1CCCC1Br:

| ion formed | atom | proton affinity (kJ/mol) |
| --- | --- | --- |
| [SH2+]C1CCCC1Br | S | 804.8 |

CC(=O)NCC(O)C#N:

| ion formed | atom | proton affinity (kJ/mol) |
| --- | --- | --- |
| CC(=[OH+])NCC(O)C#N | O | 871.2 |
| CC(=O)NCC(O)C#[NH+] | N | 797.1 |